# Bond dissociation enthalpy by substituent (computed, isolated molecules, 298.15 K, from a machine-learned potential, ±2 kJ/mol)

substituent: molecule | product | bond dissociation enthalpy (kJ/mol)
4-methoxyphenyl: COc1ccc(C(N)(O)C[SiH3])cc1 | COc1ccc([C](N)C[SiH3])cc1 + [OH] | 351
carbamoyl: NC(=O)C(N)(O)C[SiH3] | N[C](C[SiH3])C(N)=O + [OH] | 367
cyclopropyl: NC(O)(C[SiH3])C1CC1 | N[C](C[SiH3])C1CC1 + [OH] | 389
H: NC(O)C[SiH3] | N[CH]C[SiH3] + [OH] | 392
chloro: NC(O)(Cl)C[SiH3] | N[C](Cl)C[SiH3] + [OH] | 401
trifluoromethoxy: NC(O)(C[SiH3])OC(F)(F)F | N[C](C[SiH3])OC(F)(F)F + [OH] | 412

chloro: O=C(CCl)c1cccc(Br)c1 | O=C([CH]Cl)c1cccc(Br)c1 + [H] | 377
formyl: O=CCC(=O)c1cccc(Br)c1 | O=C[CH]C(=O)c1cccc(Br)c1 + [H] | 377
fluoro: O=C(CF)c1cccc(Br)c1 | O=C([CH]F)c1cccc(Br)c1 + [H] | 379
bromo: O=C(CBr)c1cccc(Br)c1 | O=C([CH]Br)c1cccc(Br)c1 + [H] | 384
isopropyl: CC(C)CC(=O)c1cccc(Br)c1 | CC(C)[CH]C(=O)c1cccc(Br)c1 + [H] | 385
acetyl: CC(=O)CC(=O)c1cccc(Br)c1 | CC(=O)[CH]C(=O)c1cccc(Br)c1 + [H] | 387
nitro: O=C(C[N+](=O)[O-])c1cccc(Br)c1 | O=C([CH][N+](=O)[O-])c1cccc(Br)c1 + [H] | 407
trifluoromethyl: O=C(CC(F)(F)F)c1cccc(Br)c1 | O=C([CH]C(F)(F)F)c1cccc(Br)c1 + [H] | 412

dihydroxyboryl: OB(O)C[SiH2]OC(F)(F)F | OB(O)C[SiH]OC(F)(F)F + [H] | 394
4-(trifluoromethyl)phenyl: FC(F)(F)O[SiH2]Cc1ccc(C(F)(F)F)cc1 | FC(F)(F)O[SiH]Cc1ccc(C(F)(F)F)cc1 + [H] | 395
ethyl: CCC[SiH2]OC(F)(F)F | CCC[SiH]OC(F)(F)F + [H] | 395
cyclobutyl: FC(F)(F)O[SiH2]CC1CCC1 | FC(F)(F)O[SiH]CC1CCC1 + [H] | 395
tert-butyl: CC(C)(C)C[SiH2]OC(F)(F)F | CC(C)(C)C[SiH]OC(F)(F)F + [H] | 395
chloromethyl: FC(F)(F)O[SiH2]CCCl | FC(F)(F)O[SiH]CCCl + [H] | 396
H: C[SiH2]OC(F)(F)F | C[SiH]OC(F)(F)F + [H] | 397
chloro: FC(F)(F)O[SiH2]CCl | FC(F)(F)O[SiH]CCl + [H] | 398